# Conformers (calculated, gas phase, atoms numbered as in the SMILES, hydrogens last, from a machine-learned potential, ±0.1 kcal/mol)

## CC(C)c1nc(S)c(S(C)(=O)=O)s1

conformer,shape,ΔE (kcal/mol)
1,C1-C2-C4-N5 -67°; N5-C6-S7-H21 -166°; C6-C8-S9-C10 76°,0.00
2,C1-C2-C4-N5 166°; N5-C6-S7-H21 -167°; C6-C8-S9-C10 77°,0.11
3,C1-C2-C4-N5 53°; N5-C6-S7-H21 -11°; C6-C8-S9-C10 -80°,1.18
4,C1-C2-C4-N5 119°; N5-C6-S7-H21 11°; C6-C8-S9-C10 79°,1.55

## CC(C)c1nc([N+](=O)[O-])c(N)cc1O

conformer,shape,ΔE (kcal/mol)
1,C1-C2-C4-N5 -97°; N5-C6-N7-O8 6°; C6-C10-N11-H22 -15°; C12-C13-O14-H25 -1°; hydrogen bond N11-H···O9 1.93 Å,0.00
2,C1-C2-C4-N5 72°; N5-C6-N7-O8 174°; C6-C10-N11-H22 164°; C12-C13-O14-H25 0°; hydrogen bond N11-H···O8 1.93 Å,0.22
3,C1-C2-C4-N5 -114°; N5-C6-N7-O8 -176°; C6-C10-N11-H22 -167°; C12-C13-O14-H25 180°; hydrogen bond N11-H···O8 1.93 Å,1.29

## CC(C)c1nc([Si](C)(C)C)c[nH]1

conformer,shape,ΔE (kcal/mol)
1,C1-C2-C4-N5 -94°; N5-C6-Si7-C8 179°,0.00
2,C1-C2-C4-N5 130°; N5-C6-Si7-C8 -179°,0.23
3,C1-C2-C4-N5 118°; N5-C6-Si7-C8 117°,1.47

## CC(C)c1nc2cnc(CC[C@@](C)(N)c3cnccn3)cc2o1

conformer,shape,ΔE (kcal/mol)
1,C1-C2-C4-N5 -16°; N8-C9-C10-C11 88°; C9-C10-C11-C12 -60°; C10-C11-C12-C13 -166°; C11-C12-N14-H39 72°,0.00
2,C1-C2-C4-N5 115°; N8-C9-C10-C11 -115°; C9-C10-C11-C12 55°; C10-C11-C12-C13 50°; C11-C12-N14-H39 -56°,0.58
3,C1-C2-C4-N5 -115°; N8-C9-C10-C11 64°; C9-C10-C11-C12 60°; C10-C11-C12-C13 166°; C11-C12-N14-H39 49°,1.42
4,C1-C2-C4-N5 9°; N8-C9-C10-C11 64°; C9-C10-C11-C12 -166°; C10-C11-C12-C13 -179°; C11-C12-N14-H39 -73°,1.73
5,C1-C2-C4-N5 112°; N8-C9-C10-C11 46°; C9-C10-C11-C12 78°; C10-C11-C12-C13 -59°; C11-C12-N14-H39 -169°,2.31

## CC(C)c1nc2nccnc2c(N)c1C#N

conformer,shape,ΔE (kcal/mol)
1,C1-C2-C4-N5 -40°; C11-C12-N13-H26 179°,0.00
2,C1-C2-C4-N5 117°; C11-C12-N13-H26 0°,1.28

## CC(C)c1ncc(B(O)O)nc1[N+](=O)[O-]

conformer,shape,ΔE (kcal/mol)
1,C1-C2-C4-N5 -140°; C6-C7-B8-O9 0°; C7-B8-O9-H24 180°; C7-B8-O10-H25 0°; N11-C12-N13-O14 -113°,0.00
2,C1-C2-C4-N5 76°; C6-C7-B8-O9 0°; C7-B8-O9-H24 180°; C7-B8-O10-H25 -180°; N11-C12-N13-O14 61°,4.94
3,C1-C2-C4-N5 141°; C6-C7-B8-O9 178°; C7-B8-O9-H24 180°; C7-B8-O10-H25 179°; N11-C12-N13-O14 111°,6.82